Effects of one substituent (calculated, gas phase, 298.15 K, machine-learned potential, ±0.03 eV)

Addition of bromine to the C=C bond with BrBr

substituent: molecule; product; reaction enthalpy (eV)
methoxymethyl: C#CCC1C=C(COC)C1; C#CCC1CC(Br)(COC)C1Br; -1.576
H: C#CCC1C=CC1; C#CCC1CC(Br)C1Br; -1.556
fluoromethyl: C#CCC1C=C(CF)C1; C#CCC1CC(Br)(CF)C1Br; -1.549
trimethylsilyl: C#CCC1C=C([Si](C)(C)C)C1; C#CCC1CC(Br)([Si](C)(C)C)C1Br; -1.541
carboxymethyl: C#CCC1C=C(CC(=O)O)C1; C#CCC1CC(Br)(CC(=O)O)C1Br; -1.469
hydroxy: C#CCC1C=C(O)C1; C#CCC1CC(O)(Br)C1Br; -1.458
phenoxy: C#CCC1C=C(Oc2ccccc2)C1; C#CCC1CC(Br)(Oc2ccccc2)C1Br; -1.357
2-furyl: C#CCC1C=C(c2ccco2)C1; C#CCC1CC(Br)(c2ccco2)C1Br; -1.243

Loss of hydrogen from the alcohol

nitro: C#CC(O)C(=O)C[N+](=O)[O-]; C#CC(=O)C(=O)C[N+](=O)[O-] + [H][H]; 0.904
H: C#CC(O)C(C)=O; C#CC(=O)C(C)=O + [H][H]; 0.925
4-fluorophenyl: C#CC(O)C(=O)Cc1ccc(F)cc1; C#CC(=O)C(=O)Cc1ccc(F)cc1 + [H][H]; 0.935
isopropenyl: C#CC(O)C(=O)CC(=C)C; C#CC(=O)C(=O)CC(=C)C + [H][H]; 0.938
benzyl: C#CC(O)C(=O)CCc1ccccc1; C#CC(=O)C(=O)CCc1ccccc1 + [H][H]; 0.960
propynyl: C#CC(O)C(=O)CC#CC; C#CC(=O)C(=O)CC#CC + [H][H]; 0.961

Proton affinity

substituent: molecule; product; proton affinity (eV)
nitro: CCc1ccc2ccc([N+](=O)[O-])nc2c1; CCc1ccc2ccc([N+](=O)[O-])[nH+]c2c1; 9.470
trifluoromethyl: CCc1ccc2ccc(C(F)(F)F)nc2c1; CCc1ccc2ccc(C(F)(F)F)[nH+]c2c1; 9.612
bromo: CCc1ccc2ccc(Br)nc2c1; CCc1ccc2ccc(Br)[nH+]c2c1; 9.750
hydroxy: CCc1ccc2ccc(O)nc2c1; CCc1ccc2ccc(O)[nH+]c2c1; 9.810
mercapto: CCc1ccc2ccc(S)nc2c1; CCc1ccc2ccc(S)[nH+]c2c1; 9.885
H: CCc1ccc2cccnc2c1; CCc1ccc2ccc[nH+]c2c1; 10.005
acetoxy: CCc1ccc2ccc(OC(C)=O)nc2c1; CCc1ccc2ccc(OC(C)=O)[nH+]c2c1; 10.084
vinyl: C=Cc1ccc2ccc(CC)cc2n1; C=Cc1ccc2ccc(CC)cc2[nH+]1; 10.125
methyl: CCc1ccc2ccc(C)nc2c1; CCc1ccc2ccc(C)[nH+]c2c1; 10.149
amino: CCc1ccc2ccc(N)nc2c1; CCc1ccc2ccc(N)[nH+]c2c1; 10.164
ethyl: CCc1ccc2ccc(CC)nc2c1; CCc1ccc2ccc(CC)[nH+]c2c1; 10.189
phenyl: CCc1ccc2ccc(-c3ccccc3)nc2c1; CCc1ccc2ccc(-c3ccccc3)[nH+]c2c1; 10.229